A relaxed molecule: calculated positions (Å); atoms in the order of the SMILES, hydrogens last

atom x y z
C1 -1.493 0.889 2.206
C2 -1.004 0.702 1.123
N3 -0.398 0.457 -0.062
C4 -1.010 0.739 -1.265
O5 -0.462 0.656 -2.334
O6 -2.290 1.108 -1.092
C7 0.995 0.080 -0.074
C8 1.355 -1.238 -0.677
C9 1.398 -1.054 0.814
H10 -1.939 1.073 3.151
H11 -2.626 1.284 -1.977
H12 1.678 0.907 -0.202
H13 0.543 -1.818 -1.086
H14 2.281 -1.291 -1.226
H15 2.356 -0.981 1.303
H16 0.614 -1.511 1.399

SMILES: C#CN(C(=O)O)C1CC1